## Reaction enthalpies from bond strengths (computed, gas phase, 298.15 K, bond dissociation enthalpies in kJ/mol, ±2 kJ/mol)

CC(=O)C1CCCN1 + methane, C → ethane, CC + O=CC1CCCN1: ΔH 41.7 kJ/mol
  broken: C-C in CC(=O)C1CCCN1 353.6, C-H in methane, C 438.0
  formed: C-C in ethane, CC 376.5, C-H in O=CC1CCCN1 373.4

CC(=O)C1CCSC1 + methane, C → ethane, CC + O=CC1CCSC1: ΔH 40.3 kJ/mol
  broken: C-C in CC(=O)C1CCSC1 354.8, C-H in methane, C 438.0
  formed: C-C in ethane, CC 376.5, C-H in O=CC1CCSC1 376.0

CC(=O)C1CCSCC1 + hydrogen fluoride, F → FC1CCSCC1 + acetaldehyde, CC=O: ΔH 57.3 kJ/mol
  broken: C-C in CC(=O)C1CCSCC1 341.9, F-H in hydrogen fluoride, F 570.3
  formed: C-F in FC1CCSCC1 482.0, C-H in acetaldehyde, CC=O 372.9